Distorted molecules: computed positions (bohr) and forces (hartree/bohr, ±0.00018); atoms in the order of the SMILES, hydrogens last

## C#C[C@H]1CO[C@@H](C=[N+]=[N-])C1

Energy above the relaxed shape: 0.0246 hartree

18
positions, forces
C -2.725 -0.955 6.293 -0.0007 0.0002 0.0014
C -1.708 -1.264 4.279 0.0004 -0.0003 -0.0009
C -0.520 -1.603 1.821 -0.0002 0.0005 -0.0001
C -2.393 -1.654 -0.380 0.0003 -0.0004 -0.0008
O -0.938 -1.099 -2.564 -0.0021 -0.0029 0.0010
C 1.375 0.167 -1.856 0.0030 0.0052 -0.0088
C 1.741 2.556 -3.285 0.0301 -0.0022 -0.0338
N 3.136 2.498 -5.513 -0.1728 0.0070 0.2534
N 4.242 2.443 -7.152 0.1396 -0.0065 -0.2057
C 1.187 0.576 0.993 -0.0002 -0.0001 -0.0004
H -3.614 -0.693 8.073 0.0002 0.0000 -0.0004
H 0.562 -3.359 1.816 0.0002 -0.0002 0.0001
H -3.854 -0.220 -0.092 -0.0001 0.0001 0.0001
H -3.290 -3.486 -0.636 -0.0003 0.0000 0.0004
H 2.931 -1.116 -2.304 0.0002 -0.0011 0.0007
H 0.685 4.259 -2.939 0.0022 0.0005 -0.0059
H 0.253 2.369 1.398 0.0001 0.0001 -0.0001
H 3.027 0.575 1.904 -0.0001 0.0001 -0.0002

## Fc1ccc(C2=CCC[C@H]2OC(F)(F)F)cc1

Energy above the relaxed shape: 0.2875 hartree

27
positions, forces
F -8.061 -2.497 4.399 -0.0389 0.0057 0.0310
C -5.898 -2.260 3.200 -0.0706 0.1281 0.0730
C -5.279 -4.089 1.941 0.1551 -0.1992 -0.1718
C -2.617 -3.911 0.364 -0.1800 0.2569 0.1885
C -1.757 -1.230 0.673 0.1428 -0.2319 -0.1801
C 0.707 -0.919 -0.880 -0.0192 -0.0022 0.0036
C 1.438 -2.477 -2.800 0.1190 0.1662 0.0889
C 4.318 -1.534 -3.536 -0.1045 0.0502 -0.0411
C 4.927 0.609 -1.671 -0.0729 -0.1432 0.0699
C 2.505 1.433 -0.332 0.0009 -0.1232 0.0307
O 1.253 3.352 -1.362 -0.0482 0.0606 -0.0291
C 1.650 5.616 -0.512 0.0630 0.0349 0.0504
F 4.281 6.093 -0.463 -0.0350 -0.0031 0.0032
F 0.975 6.033 2.157 0.0046 -0.0114 -0.0667
F 0.665 7.344 -1.952 -0.0122 -0.0040 0.0105
C -2.595 0.340 2.168 0.0056 0.2294 0.0627
C -4.834 0.102 3.135 -0.0883 0.0404 0.1071
H -6.208 -5.977 1.757 0.0035 0.0253 0.0105
H -2.025 -5.276 -0.445 0.0834 -0.1689 -0.1097
H 0.817 -4.012 -3.443 -0.0595 -0.1206 -0.0519
H 3.758 -0.540 -5.403 0.0248 -0.0219 0.0169
H 5.519 -3.074 -3.783 0.0259 -0.0179 -0.0024
H 6.103 -0.373 -0.313 0.0027 0.0056 0.0134
H 5.878 1.948 -2.293 0.0855 0.1250 -0.0653
H 2.557 1.454 1.776 0.0090 0.0145 -0.0157
H -1.697 2.503 2.099 -0.0229 -0.0627 0.0084
H -5.853 1.616 4.451 0.0264 -0.0326 -0.0349

## CP(C)BCCl

Energy above the relaxed shape: 0.0203 hartree

15
positions, forces
C 2.199 -1.248 -1.966 -0.0219 -0.0421 -0.0196
P 1.132 -0.622 1.322 0.0200 0.0088 -0.0145
C -0.339 -3.396 2.537 -0.0058 -0.0445 -0.0800
B -1.064 1.965 1.240 -0.0162 0.0131 0.0099
C -0.855 4.199 -0.670 0.0278 0.0088 -0.0301
Cl -3.261 3.310 -2.986 0.0036 0.0011 0.0044
H 3.732 -2.688 -1.957 -0.0082 0.0115 0.0018
H 2.898 0.412 -2.922 0.0019 0.0075 0.0037
H 0.642 -2.103 -3.308 0.0247 0.0176 0.0302
H -1.680 -4.238 1.055 0.0082 0.0185 0.0222
H 0.918 -4.976 2.680 0.0193 -0.0039 0.0061
H -1.212 -3.230 4.237 -0.0280 0.0136 0.0481
H -2.631 2.235 2.857 0.0030 -0.0047 -0.0008
H -1.401 6.050 0.026 -0.0003 -0.0011 0.0004
H 0.987 4.408 -1.802 -0.0282 -0.0044 0.0182